**Reaction thermochemistry (calculated, isolated molecules, 298.15 K, ±0.04 eV)**

reaction: type; reaction enthalpy (eV); Gibbs energy of reaction (eV)
- Cc1nc(C=O)cc(Cc2ccccc2)n1 + chlorine, ClCl → Cc1nc(C=O)cc(C(Cl)c2ccccc2)n1 + hydrogen chloride, Cl: chlorination of a saturated carbon; -1.166; -1.132
- Cc1nc(C=O)cc(Cc2ccccc2)n1 + nitric acid, O[N+](=O)[O-] → Cc1nc(C=O)c([N+](=O)[O-])c(Cc2ccccc2)n1 + water, O: nitration of the aromatic ring with nitric acid; -0.887; -0.814
- Cc1nc(C=O)cc(Cc2ccccc2)n1 + methanol, CO → COC(O)c1cc(Cc2ccccc2)nc(C)n1: addition of methanol to the carbonyl group; -0.527; 0.040
- Cc1nc(C=O)cc(Cc2ccccc2)n1 + methylamine, CN → CN=Cc1cc(Cc2ccccc2)nc(C)n1 + water, O: imine formation with methylamine; -0.315; -0.255
- Cc1nc(C=O)cc(Cc2ccccc2)n1 + water, O → Cc1nc(Cc2ccccc2)cc(C(O)O)n1: hydration of the carbonyl group; -0.326; 0.168
- Cc1nc(C=O)cc(Cc2ccccc2)n1 + chlorine, ClCl → O=Cc1cc(Cc2ccccc2)nc(CCl)n1 + hydrogen chloride, Cl: chlorination of a saturated carbon; -1.090; -1.034
- Cc1nc(C=O)cc(Cc2ccccc2)n1 + hydrogen, [H][H] → Cc1nc(CO)cc(Cc2ccccc2)n1: hydrogenation of the C=O bond; -0.831; -0.458